## Tautomeric equilibria (computed, gas phase, 298.15 K, from a machine-learned potential, ±0.6 kcal/mol)

tautomer A: tautomer B, ΔH (A to B) (kcal/mol), ΔG (A to B) (kcal/mol), B at equilibrium (%)
NCCC(=O)C(=O)CB(O)O: NCCC(=O)C(O)=CB(O)O, 3.7, 3.3, <1
NCCC(=O)C(=O)CB(O)O: NCC=C(O)C(O)=CB(O)O, 12.4, 12.4, <1
NCCC(=O)C(=O)CB(O)O: NCC=C(O)C(=O)CB(O)O, 6.2, 5.4, <1
CN(CC(N)=O)C(=O)CCc1ccccc1: CN(CC(N)=O)C(O)=CCc1ccccc1, 24.4, 24.2, <1
CN(CC(N)=O)C(=O)CCc1ccccc1: CN(CC(=N)O)C(O)=CCc1ccccc1, 36.5, 36.6, <1
CN(CC(N)=O)C(=O)CCc1ccccc1: CN(C=C(N)O)C(=O)CCc1ccccc1, 20.6, 20.3, <1
CN(CC(N)=O)C(=O)CCc1ccccc1: CN(CC(=N)O)C(=O)CCc1ccccc1, 12.9, 12.8, <1
CC(=O)Oc1ccncc1C(C)=O: C=C(O)c1cnccc1OC(C)=O, 11.0, 10.9, <1
CC(=O)Oc1ccncc1C(C)=O: C=C(O)Oc1ccncc1C(C)=O, 24.0, 24.3, <1
CC(=O)Oc1ccncc1C(C)=O: C=C(O)Oc1ccncc1C(=C)O, 35.9, 36.6, <1